**Bond dissociation enthalpies (computed, gas phase, 298.15 K, some bonds left out, from a machine-learned potential, ±0.5 kcal/mol)**

COC(=O)C=C(C)S:

{"bond": "C-O", "radicals_formed": "[CH3] (methyl radical) + CC(S)=CC([O])=O", "bond_dissociation_enthalpy_kcal_per_mol": 88.7}
{"bond": "C-O", "radicals_formed": "C[O] (methoxy radical) + CC(S)=C[C]=O", "bond_dissociation_enthalpy_kcal_per_mol": 101.4}
{"bond": "C-C", "radicals_formed": "CO[C]=O + [CH]=C(C)S", "bond_dissociation_enthalpy_kcal_per_mol": 109.4}
{"bond": "C-C", "radicals_formed": "COC(=O)C=[C]S + [CH3] (methyl radical)", "bond_dissociation_enthalpy_kcal_per_mol": 99.9}
{"bond": "C-S", "radicals_formed": "C[C]=CC(=O)OC + [SH] (sulfanyl radical)", "bond_dissociation_enthalpy_kcal_per_mol": 87.8}
{"bond": "C-H", "radicals_formed": "[CH2]OC(=O)C=C(C)S + [H] (hydrogen atom)", "bond_dissociation_enthalpy_kcal_per_mol": 98.9}
{"bond": "C-H", "radicals_formed": "COC(=O)[C]=C(C)S + [H] (hydrogen atom)", "bond_dissociation_enthalpy_kcal_per_mol": 112.3}
{"bond": "C-H", "radicals_formed": "[CH2]C(S)=CC(=O)OC + [H] (hydrogen atom)", "bond_dissociation_enthalpy_kcal_per_mol": 89.8}
{"bond": "S-H", "radicals_formed": "COC(=O)C=C(C)[S] + [H] (hydrogen atom)", "bond_dissociation_enthalpy_kcal_per_mol": 85.3}

CSC1(NN)CCCC1:

{"bond": "C-S", "radicals_formed": "[CH3] (methyl radical) + NNC1([S])CCCC1", "bond_dissociation_enthalpy_kcal_per_mol": 74.0}
{"bond": "C-S", "radicals_formed": "C[S] + NN[C]1CCCC1", "bond_dissociation_enthalpy_kcal_per_mol": 68.3}
{"bond": "C-N", "radicals_formed": "CS[C]1CCCC1 + [NH]N", "bond_dissociation_enthalpy_kcal_per_mol": 63.1}
{"bond": "N-N", "radicals_formed": "CSC1([NH])CCCC1 + [NH2] (amino radical)", "bond_dissociation_enthalpy_kcal_per_mol": 65.6}
{"bond": "C-H", "radicals_formed": "[CH2]SC1(NN)CCCC1 + [H] (hydrogen atom)", "bond_dissociation_enthalpy_kcal_per_mol": 93.8}
{"bond": "N-H", "radicals_formed": "CSC1([N]N)CCCC1 + [H] (hydrogen atom)", "bond_dissociation_enthalpy_kcal_per_mol": 79.3}
{"bond": "N-H", "radicals_formed": "CSC1(N[NH])CCCC1 + [H] (hydrogen atom)", "bond_dissociation_enthalpy_kcal_per_mol": 83.2}
{"bond": "C-H", "radicals_formed": "CSC1(NN)[CH]CCC1 + [H] (hydrogen atom)", "bond_dissociation_enthalpy_kcal_per_mol": 96.0}
{"bond": "C-H", "radicals_formed": "CSC1(NN)C[CH]CC1 + [H] (hydrogen atom)", "bond_dissociation_enthalpy_kcal_per_mol": 96.8}

[SiH3]C1=CCCC1:

{"bond": "C-Si", "radicals_formed": "[SiH3] + [C]1=CCCC1", "bond_dissociation_enthalpy_kcal_per_mol": 101.2}
{"bond": "Si-H", "radicals_formed": "[SiH2]C1=CCCC1 + [H] (hydrogen atom)", "bond_dissociation_enthalpy_kcal_per_mol": 90.3}
{"bond": "C-H", "radicals_formed": "[SiH3]C1=[C]CCC1 + [H] (hydrogen atom)", "bond_dissociation_enthalpy_kcal_per_mol": 112.8}
{"bond": "C-H", "radicals_formed": "[SiH3]C1=C[CH]CC1 + [H] (hydrogen atom)", "bond_dissociation_enthalpy_kcal_per_mol": 83.2}
{"bond": "C-H", "radicals_formed": "[SiH3]C1=CC[CH]C1 + [H] (hydrogen atom)", "bond_dissociation_enthalpy_kcal_per_mol": 96.7}
{"bond": "C-H", "radicals_formed": "[SiH3]C1=CCC[CH]1 + [H] (hydrogen atom)", "bond_dissociation_enthalpy_kcal_per_mol": 85.5}

O=C(O)C(=O)CC(F)F:

{"bond": "C-O", "radicals_formed": "O=[C]C(=O)CC(F)F + [OH] (hydroxyl radical)", "bond_dissociation_enthalpy_kcal_per_mol": 107.8}
{"bond": "C-C", "radicals_formed": "O=[C]O + O=[C]CC(F)F", "bond_dissociation_enthalpy_kcal_per_mol": 80.8}
{"bond": "C-C", "radicals_formed": "O=[C]C(=O)O + [CH2]C(F)F", "bond_dissociation_enthalpy_kcal_per_mol": 87.1}
{"bond": "C-C", "radicals_formed": "[CH2]C(=O)C(=O)O + F[CH]F", "bond_dissociation_enthalpy_kcal_per_mol": 85.4}
{"bond": "C-F", "radicals_formed": "O=C(O)C(=O)C[CH]F + [F] (fluorine atom)", "bond_dissociation_enthalpy_kcal_per_mol": 119.6}
{"bond": "C-H", "radicals_formed": "O=C(O)C(=O)[CH]C(F)F + [H] (hydrogen atom)", "bond_dissociation_enthalpy_kcal_per_mol": 95.0}
{"bond": "C-H", "radicals_formed": "O=C(O)C(=O)C[C](F)F + [H] (hydrogen atom)", "bond_dissociation_enthalpy_kcal_per_mol": 102.0}